Distorted molecules: computed positions (Å) and forces (kcal/mol/Å, ±0.2); atoms in the order of the SMILES, hydrogens last

N=C(CC1CCC1)c1ccncc1

Energy above the relaxed shape: 8.6 kcal/mol

atom x y z Fx Fy Fz
N1 1.679 0.529 -0.867 -7.9 17.7 11.8
C2 0.534 0.722 -0.299 11.9 -74.2 -39.5
C3 -0.554 -0.360 -0.308 9.1 0.9 19.7
C4 -0.169 -1.686 -0.917 5.0 14.9 -14.6
C5 -1.184 -2.804 -0.831 21.1 -33.3 35.6
C6 0.020 -3.803 -0.663 -15.3 -9.9 5.3
C7 0.871 -2.627 -0.239 7.3 25.7 14.8
C8 0.232 1.941 0.355 13.1 74.2 32.7
C9 -0.994 2.274 0.899 -30.5 3.3 3.4
C10 -1.217 3.545 1.510 29.1 -29.8 -17.6
N11 -0.255 4.450 1.643 -5.2 4.0 -1.7
C12 0.962 4.147 1.131 -27.4 -16.9 9.1
C13 1.229 2.947 0.521 20.7 -21.0 -19.2
H14 1.767 -0.391 -1.294 -7.0 1.8 3.3
H15 -0.827 -0.566 0.739 -1.2 4.8 -3.5
H16 -1.450 0.028 -0.787 -3.1 1.3 -2.7
H17 0.053 -1.533 -1.978 7.0 -2.0 0.9
H18 -1.771 -2.797 0.085 1.7 5.5 4.4
H19 -1.840 -3.033 -1.608 -22.9 1.3 -34.6
H20 -0.088 -4.624 0.054 -0.7 4.3 -5.3
H21 0.350 -4.204 -1.616 -1.6 -0.6 -2.8
H22 0.849 -2.457 0.859 0.1 -4.0 -14.1
H23 1.911 -2.582 -0.571 -2.5 -0.4 0.7
H24 -1.843 1.578 0.829 10.2 9.6 2.4
H25 -2.194 3.759 1.886 -7.7 6.8 5.9
H26 1.716 4.876 1.288 12.5 11.4 -0.8
H27 2.239 2.728 0.130 -16.1 4.7 6.3

Bond to hydrogen, length, relaxed length, force on H away from its neighbour:
N1–H14 1.018 1.016 -3.6
C3–H15 1.101 1.095 -3.9
C3–H16 1.088 1.095 4.2
C4–H17 1.095 1.094 0.3
C5–H18 1.088 1.090 2.8
C5–H19 1.042 1.088 39.9
C6–H20 1.095 1.086 -6.6
C6–H21 1.085 1.089 2.2
C7–H22 1.111 1.090 -14.5
C7–H23 1.093 1.088 -2.6
C9–H24 1.100 1.080 -14.1
C10–H25 1.069 1.083 10.5
C12–H26 1.060 1.082 16.6
C13–H27 1.105 1.080 -17.9

C=CCC#CCCN

Energy above the relaxed shape: 230.7 kcal/mol

atom x y z Fx Fy Fz
C1 1.760 -2.303 -0.139 -108.5 138.2 139.3
C2 1.285 -2.019 1.201 112.6 -145.0 -59.0
C3 0.898 -0.860 1.945 -51.8 -50.3 50.4
C4 0.491 0.128 1.039 -75.2 159.8 -81.4
C5 0.017 1.106 0.346 48.5 -113.4 68.1
C6 -0.561 2.093 -0.616 381.9 167.2 222.5
C7 -1.592 1.682 -1.181 -374.9 -19.0 -209.5
N8 -1.507 0.514 -1.964 432.3 23.9 622.1
H9 2.078 -3.108 -0.603 34.7 -93.7 -29.7
H10 1.265 -1.558 -0.704 11.0 20.8 -36.5
H11 1.539 -2.838 1.938 -5.0 13.8 -18.1
H12 -0.043 -1.464 2.573 47.6 57.7 -26.2
H13 1.708 -0.637 2.678 -18.5 5.6 -10.5
H14 0.576 2.455 -1.174 -84.1 -25.7 11.3
H15 -0.557 3.061 0.190 -22.9 -49.4 -57.2
H16 -2.065 2.634 -2.015 33.9 -58.4 46.8
H17 -2.594 1.620 -0.558 48.7 8.4 -4.4
H18 -1.903 0.377 -2.582 -363.7 -127.4 -546.9
H19 -1.092 -0.431 -1.231 -46.5 87.0 -80.9

Bond to hydrogen, length, relaxed length, force on H away from its neighbour:
C1–H9 0.982 1.080 102.1
C1–H10 1.058 1.082 29.0
C2–H11 1.131 1.084 -22.9
C3–H12 1.282 1.093 -74.9
C3–H13 1.115 1.093 -19.2
C6–H14 1.317 1.090 -84.4
C6–H15 1.260 1.090 -74.6
C7–H16 1.351 1.090 -81.9
C7–H17 1.182 1.096 -44.1
N8–H18 0.747 1.011 668.9
N8–H19 1.266 1.013 -127.0

CCCOC(=O)OCc1ccc(N)cc1

Energy above the relaxed shape: 195.6 kcal/mol

atom x y z Fx Fy Fz
C1 -2.601 -1.961 -1.771 102.7 -134.5 -9.6
C2 -2.250 -2.652 -0.327 -79.5 90.1 6.7
C3 -0.960 -3.488 -0.214 -127.3 -8.2 -82.2
O4 0.098 -2.776 -0.666 54.6 39.6 -41.4
C5 0.675 -1.873 0.236 31.2 -123.4 -88.3
O6 0.295 -2.093 1.335 30.1 74.2 52.0
O7 1.936 -1.450 -0.477 -92.1 37.2 82.1
C8 2.457 -0.393 0.478 8.1 4.6 -18.0
C9 1.722 1.045 0.522 14.8 -260.2 167.3
C10 1.820 1.811 -0.441 148.4 63.4 -242.6
C11 1.395 3.033 -0.586 -119.1 75.5 22.0
C12 0.352 3.349 0.471 113.5 -40.3 -70.3
N13 -0.270 4.462 0.360 -156.8 87.4 151.4
C14 0.158 2.513 1.497 88.9 -110.7 -44.8
C15 0.852 1.211 1.542 -25.9 176.2 -94.1
H16 -2.708 -2.960 -2.494 -5.4 66.3 31.8
H17 -1.707 -1.444 -2.142 -1.9 -3.8 1.6
H18 -3.354 -1.287 -1.794 -63.5 33.6 4.6
H19 -3.286 -3.304 -0.172 66.3 35.7 11.0
H20 -2.178 -1.607 0.406 -10.4 -74.5 -32.7
H21 -1.043 -3.834 0.751 26.6 -23.4 50.0
H22 -1.374 -4.294 -0.961 51.7 18.2 24.6
H23 2.467 -0.954 1.387 -11.5 10.1 26.5
H24 3.515 -0.390 0.237 1.2 17.0 -12.7
H25 2.624 1.536 -1.283 -42.6 2.5 38.1
H26 1.367 3.529 -1.582 8.5 -0.5 28.0
H27 -0.707 4.995 1.415 34.5 -61.3 -90.5
H28 0.018 5.232 -0.058 50.5 78.5 -68.8
H29 -0.497 2.741 2.183 -77.4 26.4 84.1
H30 0.652 0.730 2.341 -18.1 -95.6 114.3

Bond to hydrogen, length, relaxed length, force on H away from its neighbour:
C1–H16 1.238 1.091 -71.6
C1–H17 1.097 1.087 -3.9
C1–H18 1.011 1.088 69.6
C2–H19 1.234 1.092 -73.2
C2–H20 1.278 1.090 -80.2
C3–H21 1.029 1.087 52.6
C3–H22 1.174 1.088 -46.4
C8–H23 1.068 1.087 17.1
C8–H24 1.085 1.087 4.0
C10–H25 1.196 1.083 -56.0
C11–H26 1.113 1.083 -25.5
N13–H27 1.260 1.005 -113.7
N13–H28 0.922 1.005 112.5
C14–H29 0.976 1.082 117.3
C15–H30 0.954 1.081 147.8

CC(C)C(=O)CC(=O)CF

Energy above the relaxed shape: 105.4 kcal/mol

atom x y z Fx Fy Fz
C1 -0.359 2.582 1.012 90.9 -39.4 -156.6
C2 -0.648 1.058 0.721 -75.0 35.3 99.4
C3 -0.278 0.213 1.996 55.7 66.5 53.2
C4 -0.133 0.407 -0.437 -253.3 -128.0 120.6
O5 0.765 0.677 -0.976 318.1 118.0 -184.5
C6 -0.885 -0.843 -0.955 75.8 10.1 -28.6
C7 0.153 -1.460 -2.126 26.0 39.2 343.3
O8 -0.089 -1.686 -3.174 -40.5 -39.4 -233.6
C9 1.436 -1.942 -1.297 4.4 -94.3 -117.6
F10 1.471 -1.949 0.032 -7.6 28.4 21.7
H11 -0.785 2.992 1.815 -42.2 25.0 72.9
H12 0.845 2.580 1.134 -63.5 16.1 -10.7
H13 -0.739 3.221 -0.012 33.2 -36.3 67.0
H14 -1.757 0.955 0.618 11.9 2.2 5.9
H15 0.962 0.357 2.231 -78.2 -13.5 -18.6
H16 -0.511 -0.832 1.945 -1.6 -9.0 -0.8
H17 -0.783 0.718 2.967 22.6 -30.3 -53.0
H18 -1.166 -1.472 -0.164 -11.5 -28.4 14.4
H19 -1.641 -0.457 -1.507 -68.4 18.9 -32.2
H20 1.390 -3.134 -1.594 8.2 61.7 10.7
H21 2.308 -1.528 -1.856 -5.0 -2.8 27.3

Bond to hydrogen, length, relaxed length, force on H away from its neighbour:
C1–H11 0.997 1.088 87.0
C1–H12 1.210 1.089 -64.3
C1–H13 1.265 1.088 -82.5
C2–H14 1.119 1.094 -12.5
C3–H15 1.270 1.089 -81.3
C3–H16 1.072 1.089 9.2
C3–H17 1.205 1.089 -64.9
C6–H18 1.049 1.091 31.0
C6–H19 1.013 1.091 75.8
C9–H20 1.229 1.088 -62.7
C9–H21 1.115 1.089 -18.6

COc1ccc(C(=O)/C=C/[C@@H](O)[SiH3])cc1

Energy above the relaxed shape: 137.1 kcal/mol

atom x y z Fx Fy Fz
C1 2.129 -4.739 0.825 55.6 -141.6 53.6
O2 1.234 -4.603 -0.161 36.7 -101.0 -4.7
C3 0.806 -3.478 -0.309 -187.8 213.0 -163.7
C4 -0.182 -3.313 -1.525 66.4 236.1 191.2
C5 -0.775 -1.841 -1.674 110.3 -206.3 56.2
C6 -0.451 -0.895 -0.822 9.8 83.1 44.0
C7 -1.058 0.413 -1.085 -73.2 53.8 -46.7
O8 -1.831 0.672 -2.109 74.4 -28.9 84.6
C9 -0.915 1.503 -0.029 32.2 -48.2 58.9
C10 -1.208 2.742 -0.292 -66.3 84.8 -71.0
C11 -1.273 3.932 0.711 -47.2 -5.3 -113.2
O12 -1.148 3.444 1.934 -14.7 -16.9 98.8
Si13 0.167 4.987 0.134 -0.4 55.6 60.1
C14 0.433 -1.062 0.290 -22.2 52.3 -31.5
C15 0.989 -2.244 0.382 103.8 -149.3 108.4
H16 3.089 -4.240 0.763 -4.0 13.2 -8.1
H17 1.680 -4.684 1.822 2.8 9.7 -3.2
H18 2.347 -5.915 0.671 4.4 57.8 21.8
H19 -0.299 -4.080 -2.053 -34.8 -134.8 -107.9
H20 -1.366 -1.835 -2.436 -84.0 26.0 -99.4
H21 -0.553 1.367 1.109 -17.9 -8.2 -65.6
H22 -1.643 3.006 -1.370 27.3 -15.5 50.3
H23 -2.278 4.559 0.451 46.0 -32.4 16.8
H24 -1.957 2.965 2.251 26.6 16.5 -17.9
H25 0.052 6.308 1.102 10.7 -36.8 -23.8
H26 -0.005 5.639 -1.162 1.0 -11.8 -10.5
H27 1.397 4.212 0.440 -1.6 5.7 -8.8
H28 0.828 -0.296 0.985 -21.1 -7.3 -18.6
H29 1.678 -2.536 1.349 -32.7 36.4 -50.1

Bond to hydrogen, length, relaxed length, force on H away from its neighbour:
C1–H16 1.084 1.090 3.0
C1–H17 1.095 1.091 -3.6
C1–H18 1.206 1.085 -58.4
C4–H19 0.938 1.081 175.2
C5–H20 0.964 1.080 130.2
C9–H21 1.202 1.080 -66.6
C10–H22 1.192 1.085 -58.9
C11–H23 1.213 1.098 -58.5
O12–H24 0.992 0.961 -35.4
Si13–H25 1.642 1.473 -44.4
Si13–H26 1.461 1.475 3.9
Si13–H27 1.486 1.473 -6.1
C14–H28 1.107 1.081 -24.3
C15–H29 1.223 1.078 -66.7

Brc1cc(Oc2ccccc2)n[nH]1

Energy above the relaxed shape: 40.4 kcal/mol

atom x y z Fx Fy Fz
Br1 -0.371 5.316 -1.483 -1.6 -5.6 7.5
C2 -0.145 3.536 -1.003 44.1 24.0 -128.3
C3 0.367 2.476 -1.710 18.4 -25.4 -33.8
C4 0.262 1.409 -0.795 23.2 -40.9 -39.1
O5 0.699 0.163 -1.072 2.9 -6.6 -1.2
C6 0.352 -0.880 -0.226 0.4 3.3 -3.0
C7 -0.964 -1.120 0.144 -0.1 0.0 0.6
C8 -1.249 -2.238 0.918 0.5 0.1 0.1
C9 -0.233 -3.106 1.309 -0.7 -0.6 0.4
C10 1.077 -2.853 0.922 -0.2 0.9 -0.7
C11 1.375 -1.734 0.152 0.4 -1.4 1.1
N12 -0.264 1.762 0.365 24.7 -63.6 -25.2
N13 -0.425 2.982 0.062 -157.4 169.0 303.8
H14 0.757 2.467 -2.710 0.8 -3.1 -0.4
H15 -1.746 -0.440 -0.158 0.0 -0.1 -0.3
H16 -2.270 -2.433 1.212 -0.3 -0.2 0.1
H17 -0.465 -3.975 1.909 0.1 0.3 -0.2
H18 1.870 -3.524 1.219 0.3 -0.1 0.1
H19 2.385 -1.517 -0.162 -0.2 0.1 -0.1
H20 -0.930 3.607 0.958 44.6 -50.0 -81.4

Bond to hydrogen, length, relaxed length, force on H away from its neighbour:
C3–H14 1.073 1.073 0.7
C7–H15 1.079 1.079 0.0
C8–H16 1.080 1.080 0.3
C9–H17 1.081 1.081 -0.4
C10–H18 1.080 1.080 0.3
C11–H19 1.080 1.080 -0.1
N13–H20 1.204 1.002 -105.3

OB(O)[C@@H]1C[C@H]1CCl

Energy above the relaxed shape: 6.2 kcal/mol

atom x y z Fx Fy Fz
O1 1.750 -1.739 0.083 12.8 -10.2 31.2
B2 1.222 -0.953 -0.849 -20.9 5.4 -37.3
O3 1.408 -1.337 -2.165 -9.8 24.6 -12.5
C4 0.349 0.264 -0.446 -9.0 11.4 -6.6
C5 0.636 0.910 0.910 -27.2 51.7 -27.6
C6 -0.599 0.135 0.743 0.7 -68.1 16.8
C7 -1.941 0.772 0.678 6.2 14.4 13.5
Cl8 -3.072 -0.141 -0.341 -2.4 -3.2 -3.2
H9 2.277 -2.458 -0.259 0.3 -2.8 -3.8
H10 0.988 -0.711 -2.795 11.7 -18.8 17.8
H11 -0.052 0.945 -1.242 12.6 -14.8 19.2
H12 0.488 2.008 0.896 8.5 -17.9 6.2
H13 1.438 0.537 1.472 19.2 -10.6 16.6
H14 -0.612 -0.895 1.256 1.3 37.9 -21.4
H15 -1.824 1.766 0.225 -7.9 -4.2 7.2
H16 -2.386 0.815 1.691 3.8 5.2 -16.2

Bond to hydrogen, length, relaxed length, force on H away from its neighbour:
O1–H9 0.955 0.959 3.6
O3–H10 0.982 0.956 -28.4
C4–H11 1.122 1.085 -27.1
C5–H12 1.108 1.080 -19.0
C5–H13 1.048 1.079 27.4
C6–H14 1.151 1.082 -43.5
C7–H15 1.099 1.087 -7.6
C7–H16 1.107 1.086 -16.1

CC#C/N=C/C=C/NC(C)=O

Energy above the relaxed shape: 262.1 kcal/mol

atom x y z Fx Fy Fz
C1 -0.968 -4.575 3.631 -61.7 -155.0 -28.1
C2 -1.051 -3.389 3.090 31.3 351.2 -174.7
C3 -0.881 -2.215 2.469 -6.6 -78.0 56.0
N4 -0.703 -0.721 1.901 -255.3 -162.2 679.8
C5 -0.369 -0.609 0.910 271.2 -58.8 -649.1
C6 -0.180 0.536 0.178 -30.5 187.7 26.6
C7 0.346 0.929 -0.999 -69.8 84.2 167.9
N8 0.313 2.159 -1.477 145.8 -227.9 -239.7
C9 1.034 2.409 -2.818 9.1 -238.4 110.3
C10 0.943 3.717 -3.172 136.0 -56.2 27.4
O11 1.626 1.375 -3.281 -47.8 107.1 14.5
H12 -0.016 -4.991 3.509 32.5 -19.3 7.8
H13 -1.727 -5.263 2.946 37.9 24.6 49.2
H14 -1.315 -4.440 4.595 -12.9 -21.6 53.6
H15 0.139 -1.535 0.287 -28.4 29.8 16.9
H16 -0.597 1.493 0.737 16.8 -42.2 -11.4
H17 0.454 0.173 -1.498 59.5 -168.1 -158.2
H18 0.075 2.894 -1.166 -104.1 269.2 150.6
H19 0.464 4.260 -2.613 -125.6 133.1 114.8
H20 1.945 3.988 -3.197 53.2 26.5 18.1
H21 0.910 3.657 -4.082 -50.7 14.4 -232.6

Bond to hydrogen, length, relaxed length, force on H away from its neighbour:
C1–H12 1.046 1.088 36.3
C1–H13 1.232 1.089 -64.4
C1–H14 1.033 1.088 51.5
C5–H15 1.226 1.092 -42.9
C6–H16 1.184 1.083 -45.4
C7–H17 0.912 1.082 232.9
N8–H18 0.833 1.004 323.6
C10–H19 0.915 1.088 214.9
C10–H20 1.038 1.089 57.8
C10–H21 0.913 1.085 232.8